Torsional energies, computed (gas phase, the rest relaxed at each angle, atoms numbered as in the SMILES, hydrogens last, from a machine-learned potential, ±0.4 kJ/mol)

CO[SiH2]CC#N:

{"c1_o2_si3_c4_angle_degrees": 0, "relative_energy_kj_per_mol": 10.0}
{"c1_o2_si3_c4_angle_degrees": 30, "relative_energy_kj_per_mol": 6.5}
{"c1_o2_si3_c4_angle_degrees": 60, "relative_energy_kj_per_mol": 2.0}
{"c1_o2_si3_c4_angle_degrees": 90, "relative_energy_kj_per_mol": 2.7}
{"c1_o2_si3_c4_angle_degrees": 120, "relative_energy_kj_per_mol": 4.6}
{"c1_o2_si3_c4_angle_degrees": 150, "relative_energy_kj_per_mol": 1.8}
{"c1_o2_si3_c4_angle_degrees": 180, "relative_energy_kj_per_mol": 0.0}
{"c1_o2_si3_c4_angle_degrees": 210, "relative_energy_kj_per_mol": 1.8}
{"c1_o2_si3_c4_angle_degrees": 240, "relative_energy_kj_per_mol": 4.6}
{"c1_o2_si3_c4_angle_degrees": 270, "relative_energy_kj_per_mol": 2.7}
{"c1_o2_si3_c4_angle_degrees": 300, "relative_energy_kj_per_mol": 2.0}
{"c1_o2_si3_c4_angle_degrees": 330, "relative_energy_kj_per_mol": 6.5}

C/C(=N/O)C(F)(F)F:

{"c1_c2_c5_f6_angle_degrees": 0, "relative_energy_kj_per_mol": 0.0}
{"c1_c2_c5_f6_angle_degrees": 30, "relative_energy_kj_per_mol": 4.7}
{"c1_c2_c5_f6_angle_degrees": 60, "relative_energy_kj_per_mol": 8.0}
{"c1_c2_c5_f6_angle_degrees": 90, "relative_energy_kj_per_mol": 4.1}
{"c1_c2_c5_f6_angle_degrees": 120, "relative_energy_kj_per_mol": 0.0}
{"c1_c2_c5_f6_angle_degrees": 150, "relative_energy_kj_per_mol": 4.6}
{"c1_c2_c5_f6_angle_degrees": 180, "relative_energy_kj_per_mol": 8.1}
{"c1_c2_c5_f6_angle_degrees": 210, "relative_energy_kj_per_mol": 4.6}
{"c1_c2_c5_f6_angle_degrees": 240, "relative_energy_kj_per_mol": 0.0}
{"c1_c2_c5_f6_angle_degrees": 270, "relative_energy_kj_per_mol": 4.1}
{"c1_c2_c5_f6_angle_degrees": 300, "relative_energy_kj_per_mol": 8.0}
{"c1_c2_c5_f6_angle_degrees": 330, "relative_energy_kj_per_mol": 4.7}